**Tautomers, calculated (isolated molecules, 298.15 K, machine-learned potential, ±0.02 eV)**

tautomer A	tautomer B	ΔH (A to B) (eV)	ΔG (A to B) (eV)	B at equilibrium (%)
O=C(O)C1CCCC(C2CC2)O1	OC(O)=C1CCCC(C2CC2)O1	1.036	1.002	<1
CS(=O)(=O)c1cccc(NC(=O)CF)c1	CS(=O)(=O)c1cccc(NC(O)=CF)c1	1.134	1.131	<1
CS(=O)(=O)c1cccc(NC(=O)CF)c1	CS(=O)(=O)c1cccc(N=C(O)CF)c1	0.635	0.618	<1
COC(=O)C(C)CC1CC1	COC(O)=C(C)CC1CC1	1.239	1.196	<1
CC(=O)NC1CCC=C1N	C=C(O)NC1CCC=C1N	1.111	1.127	<1
CC(=O)NC1CCC=C1N	CC(O)=NC1=C(N)CCC1	0.425	0.433	<1
CC(=O)NC1CCC=C1N	CC(O)=NC1CCC=C1N	0.597	0.595	<1
CC(=O)NC1CCC=C1N	CC(=O)NC1=C(N)CCC1	-0.045	-0.043	84
CN(C)C(CO)NC(=O)c1ccccc1	CN(C)C(CO)N=C(O)c1ccccc1	0.383	0.405	<1
CC(=O)Oc1cccc(NC(=O)CCl)c1	C=C(O)Oc1cccc(NC(=O)CCl)c1	1.063	1.084	<1
CC(=O)Oc1cccc(NC(=O)CCl)c1	C=C(O)Oc1cccc(N=C(O)CCl)c1	1.654	1.676	<1
CC(=O)Oc1cccc(NC(=O)CCl)c1	CC(=O)Oc1cccc(NC(O)=CCl)c1	0.954	0.962	<1
CC(=O)Oc1cccc(NC(=O)CCl)c1	C=C(O)Oc1cccc(NC(O)=CCl)c1	2.083	2.109	<1
CC(=O)Nc1cccc(S(C)=O)c1	C=C(O)Nc1cccc(S(C)=O)c1	1.068	1.087	<1
CC(=O)Nc1cccc(S(C)=O)c1	CC(O)=Nc1cccc(S(C)=O)c1	0.434	0.456	<1
CN=C(C)C(C)=O	C=C(O)C(C)=NC	0.286	0.330	<1
CC(=O)c1cccc(OCN(C)C)c1	C=C(O)c1cccc(OCN(C)C)c1	0.560	0.575	<1
Cc1ccc(NC(=S)NCl)cc1	Cc1ccc(N=C(S)NCl)cc1	0.396	0.371	<1
Cc1ccc(NC(=S)NCl)cc1	Cc1ccc(NC(S)=NCl)cc1	0.184	0.149	<1
CS(=O)(=O)C1CC(Br)C(=O)O1	CS(=O)(=O)C1CC(Br)=C(O)O1	1.013	0.999	<1